**Computed electron affinities of radicals (gas phase, 298.15 K, ±3 kJ/mol)**

radical                                              anion                                                 electron affinity (kJ/mol)
C#CC(C)Oc1cnc(C#Cc2cc(NC([CH2])=O)ncn2)nc1Cl         C#CC(C)Oc1cnc(C#Cc2cc(NC([CH2-])=O)ncn2)nc1Cl         230
C#CC(C[O])c1ncno1                                    C#CC(C[O-])c1ncno1                                    254
C#CC(F)(F)c1[nH]c(C[O])cc1C(C)C                      C#CC(F)(F)c1[nH]c(C[O-])cc1C(C)C                      257
C#CC(F)(F)C1=C(C(C)C)C=C(CO)[N]1                     C#CC(F)(F)c1[n-]c(CO)cc1C(C)C                         279
C#CC(C)Oc1cnc(C#Cc2cc([N]C(C)=O)ncn2)nc1Cl           C#CC(C)Oc1cnc(C#Cc2cc([N-]C(C)=O)ncn2)nc1Cl           345
[C]#CC(CO)c1ncno1                                    [C-]#CC(CO)c1ncno1                                    352
[C]#CC(C)Oc1cnc(C#Cc2cc(NC(C)=O)ncn2)nc1Cl           [C-]#CC(C)Oc1cnc(C#Cc2cc(NC(C)=O)ncn2)nc1Cl           368
C#CC(F)(F)c1c(C)c(C(=O)OC)c2cn[nH]c2c1S([NH])(=O)=O  C#CC(F)(F)c1c(C)c(C(=O)OC)c2cn[nH]c2c1S([NH-])(=O)=O  389
[C]#CC(F)(F)c1[nH]c(CO)cc1C(C)C                      [C-]#CC(F)(F)c1[nH]c(CO)cc1C(C)C                      395
C#CC(F)(F)c1c(C)c(C(=O)OC)c2c(c1S(N)(=O)=O)[N]N=C2   C#CC(F)(F)c1c(C)c(C(=O)OC)c2cn[n-]c2c1S(N)(=O)=O      399
[C]#CC(F)(F)c1c(C)c(C(=O)OC)c2cn[nH]c2c1S(N)(=O)=O   [C-]#CC(F)(F)c1c(C)c(C(=O)OC)c2cn[nH]c2c1S(N)(=O)=O   440